## Calculated reaction thermochemistry (isolated molecules, 298.15 K, ±0.6 to 1.3 kcal/mol)

| reaction | type | heat of reaction (kcal/mol) |
| --- | --- | --- |
| O=C(O)C1CCCC(CNCOc2cc(Cl)c(OC(F)(F)F)s2)C1 + hydrogen chloride (Cl) → O=C(O)C1CCCC(CNCOc2ccc(OC(F)(F)F)s2)C1 + chlorine (ClCl) | reverse of the chlorination of the aromatic ring | 21.5 |
| CC1CCCC(CNCOc2ccc(OC(F)(F)F)s2)C1 + formic acid (O=CO) → O=C(O)C1CCCC(CNCOc2ccc(OC(F)(F)F)s2)C1 + methane (C) | reverse of the exchange of groups with methane | -11.6 |
| O=C(O)C1CCCC(CNCOc2sc(OC(F)(F)F)cc2[N+](=O)[O-])C1 + water (O) → O=C(O)C1CCCC(CNCOc2ccc(OC(F)(F)F)s2)C1 + nitric acid (O[N+](=O)[O-]) | reverse of the nitration of the aromatic ring with nitric acid | 24.5 |
| COC(=O)C1CCCC(CNCOc2ccc(OC(F)(F)F)s2)C1 + water (O) → O=C(O)C1CCCC(CNCOc2ccc(OC(F)(F)F)s2)C1 + methanol (CO) | reverse of the esterification with methanol | 2.0 |
| CC(Cl)N1CCN(C#N)CC1 + hydrogen chloride (Cl) → CCN1CCN(C#N)CC1 + chlorine (ClCl) | reverse of the chlorination of a saturated carbon | 35.3 |
| CCN1CCN(C(N)=O)CC1 → CCN1CCN(C#N)CC1 + water (O) | reverse of the addition of water to the C≡N bond | 28.9 |
| ethane (CC) + CN1CCN(C#N)CC1 → CCN1CCN(C#N)CC1 + methane (C) | reverse of the exchange of groups with methane | -3.5 |
| N#CN1CCN(CCCl)CC1 + hydrogen chloride (Cl) → CCN1CCN(C#N)CC1 + chlorine (ClCl) | reverse of the chlorination of a saturated carbon | 24.5 |
| CSNC(=O)NS(=O)CCl + hydrogen chloride (Cl) → CSNC(=O)NS(C)=O + chlorine (ClCl) | reverse of the chlorination of a saturated carbon | 24.0 |
| CS(N)=O + CSNC(=O)O → CSNC(=O)NS(C)=O + water (O) | reverse of the hydrolysis of the C(=O)-N bond | 0.1 |
| CS(=O)NC(=O)O + CSN → CSNC(=O)NS(C)=O + water (O) | reverse of the hydrolysis of the C(=O)-N bond | -5.1 |
| CS(=O)NC(=O)NSCCl + hydrogen chloride (Cl) → CSNC(=O)NS(C)=O + chlorine (ClCl) | reverse of the chlorination of a saturated carbon | 25.5 |
| CC#Cc1ccc(F)c(Cl)c1 + hydrogen chloride (Cl) → CC#Cc1ccc(F)cc1 + chlorine (ClCl) | reverse of the chlorination of the aromatic ring | 26.4 |
| propyne (C#CC) + Cc1ccc(F)cc1 → CC#Cc1ccc(F)cc1 + methane (C) | reverse of the exchange of groups with methane | -7.6 |
| Fc1ccc(C#CCCl)cc1 + hydrogen chloride (Cl) → CC#Cc1ccc(F)cc1 + chlorine (ClCl) | reverse of the chlorination of a saturated carbon | 23.8 |
| CC#Cc1ccc(F)cc1[N+](=O)[O-] + water (O) → CC#Cc1ccc(F)cc1 + nitric acid (O[N+](=O)[O-]) | reverse of the nitration of the aromatic ring with nitric acid | 24.9 |
| ammonia (N) + NC(=O)c1nc2ccc(C(=O)O)cc2[nH]1 → NC(=O)c1ccc2nc(C(N)=O)[nH]c2c1 + water (O) | reverse of the hydrolysis of the C(=O)-N bond | 0.1 |
| Cc1nc2ccc(C(N)=O)cc2[nH]1 + formamide (NC=O) → NC(=O)c1ccc2nc(C(N)=O)[nH]c2c1 + methane (C) | reverse of the exchange of groups with methane | -10.4 |
| ammonia (N) + NC(=O)c1ccc2nc(C(=O)O)[nH]c2c1 → NC(=O)c1ccc2nc(C(N)=O)[nH]c2c1 + water (O) | reverse of the hydrolysis of the C(=O)-N bond | -5.4 |
| Cc1ccc2nc(C(N)=O)[nH]c2c1 + formamide (NC=O) → NC(=O)c1ccc2nc(C(N)=O)[nH]c2c1 + methane (C) | reverse of the exchange of groups with methane | -8.6 |
| CN(C)CC(=O)O + CNC[N+](=O)[O-] → CN(C)CC(=O)N(C)C[N+](=O)[O-] + water (O) | reverse of the hydrolysis of the C(=O)-N bond | -3.5 |
| CN(C)CC(=O)N(CCl)C[N+](=O)[O-] + hydrogen chloride (Cl) → CN(C)CC(=O)N(C)C[N+](=O)[O-] + chlorine (ClCl) | reverse of the chlorination of a saturated carbon | 29.0 |
| CN(C)CC(=O)N(C)CN + 2 water (O) → CN(C)CC(=O)N(C)C[N+](=O)[O-] + 3 hydrogen ([H][H]) | reverse of the reduction of the nitro group with hydrogen | 104.1 |
| CCN(C)C + CN(C=O)C[N+](=O)[O-] → CN(C)CC(=O)N(C)C[N+](=O)[O-] + methane (C) | reverse of the exchange of groups with methane | -8.4 |